**Reaction enthalpies from bond strengths, calculated (isolated molecules, 298.15 K, bond dissociation enthalpies in kcal/mol, machine-learned potential, ±0.6 kcal/mol)**

OCc1cccc(C=CCC(F)(F)F)c1 + F → FC=CCC(F)(F)F + OCc1ccccc1; broken C-C in OCc1cccc(C=CCC(F)(F)F)c1 117.0, F-H in F 136.3; formed C-F in FC=CCC(F)(F)F 124.4, C-H in OCc1ccccc1 112.5; ΔH 253.3 - 236.9 = 16.4 kcal/mol